# Computed bond strengths of O=C(O)CC=NCS (gas phase, 298.15 K, ±0.02 eV)

{"bond": "C-S", "radicals_formed": "[CH2]N=CCC(=O)O + [SH]", "bond_dissociation_enthalpy_ev": 2.725}
{"bond": "C-N", "radicals_formed": "[N]=CCC(=O)O + [CH2]S", "bond_dissociation_enthalpy_ev": 3.015}
{"bond": "C-C", "radicals_formed": "O=[C]O + [CH2]C=NCS", "bond_dissociation_enthalpy_ev": 3.497}
{"bond": "C-H", "radicals_formed": "O=C(O)CC=N[CH]S + [H]", "bond_dissociation_enthalpy_ev": 3.575}
{"bond": "C-H", "radicals_formed": "O=C(O)[CH]C=NCS + [H]", "bond_dissociation_enthalpy_ev": 3.729}
{"bond": "C-C", "radicals_formed": "[CH2]C(=O)O + [CH]=NCS", "bond_dissociation_enthalpy_ev": 3.759}
{"bond": "S-H", "radicals_formed": "O=C(O)CC=NC[S] + [H]", "bond_dissociation_enthalpy_ev": 3.799}
{"bond": "C-H", "radicals_formed": "O=C(O)C[C]=NCS + [H]", "bond_dissociation_enthalpy_ev": 4.289}
{"bond": "C-O", "radicals_formed": "O=[C]CC=NCS + [OH]", "bond_dissociation_enthalpy_ev": 4.762}
{"bond": "O-H", "radicals_formed": "[O]C(=O)CC=NCS + [H]", "bond_dissociation_enthalpy_ev": 4.810}